# Geometry and vibrations, calculated (gas phase, Å, at the energy minimum)

## CC(=O)CC(=O)O[C@H](C)CN, C7H13NO3

24
CC(=O)CC(=O)O[C@H](C)CN C7H13NO3
C 3.385 -0.515 -1.719
H -2.983 1.855 1.865
O -1.264 -0.857 -1.495
C -0.417 -0.095 -1.107
C -1.669 0.519 0.828
H -2.360 2.501 0.343
H -1.490 -2.173 1.171
H -2.161 -0.398 2.679
H -0.509 0.188 2.589
H 1.185 1.171 -1.776
O -0.497 0.670 -0.013
H 3.733 0.499 -1.516
H 0.817 -0.195 -2.836
C 0.905 0.118 -1.796
H -2.433 0.016 0.238
H 4.068 -1.230 -1.273
O 1.793 -1.422 -0.198
C -1.286 -0.336 2.028
C -2.107 1.911 1.221
N -0.815 -1.676 1.738
H 0.044 -1.643 1.201
H 3.360 -0.639 -2.801
H -1.311 2.420 1.765
C 2.010 -0.690 -1.136

Vibrational wavenumbers, cm⁻¹: 29, 42, 72, 95, 105, 136, 169, 202, 226, 244, 316, 338, 361, 411, 453, 473, 519, 548, 629, 748, 814, 863, 870, 880, 903, 939, 968, 1011, 1044, 1059, 1117, 1154, 1167, 1184, 1202, 1242, 1309, 1340, 1353, 1389, 1400, 1404, 1414, 1420, 1452, 1474, 1484, 1486, 1498, 1507, 1684, 1777, 1801, 3034, 3046, 3046, 3069, 3077, 3097, 3117, 3126, 3128, 3134, 3168, 3500, 3583
Zero-point energy: 127.0 kcal/mol
Entropy at 298.15 K (vibrations below 60 cm^-1 counted as 60): 470.1 J/(mol K)
Rotational constants (GHz): 1.775, 0.671, 0.604

## CC(=O)CC(=O)O[C@H](C)COc1ccccc1, C13H16O4

33
CC(=O)CC(=O)O[C@H](C)COc1ccccc1 C13H16O4
C -0.444 -1.585 0.070
C -0.881 1.348 3.158
H 1.920 -2.157 1.437
H -0.219 3.085 0.184
C -0.399 2.170 0.739
C -0.208 -1.899 1.532
C 1.727 0.392 -2.057
C -0.782 2.499 2.153
C 0.645 0.886 -4.156
H -1.299 0.026 -4.416
C -0.473 -0.496 -2.513
H 0.480 1.525 0.718
H 0.653 1.371 -5.120
H -1.334 -1.081 -2.230
H -1.667 1.595 3.866
H 2.563 0.478 -1.378
H 0.990 -3.648 1.242
O -2.285 -0.359 2.223
H 0.076 1.300 3.679
C -0.448 0.133 -3.758
C -1.180 0.023 2.516
C 0.620 -0.360 -1.663
C 1.046 -2.703 1.781
O -0.989 3.628 2.530
O 0.703 -0.919 -0.423
C 1.736 1.009 -3.296
H -1.211 1.614 0.266
H -0.613 -2.518 -0.476
O -0.055 -0.667 2.269
H -1.093 -2.413 1.907
H 2.597 1.592 -3.593
H 1.151 -2.914 2.843
H -1.329 -0.955 -0.032

Vibrational wavenumbers, cm⁻¹: 16, 25, 30, 42, 62, 85, 123, 145, 178, 184, 198, 226, 239, 251, 304, 378, 407, 419, 430, 440, 474, 499, 515, 542, 622, 647, 678, 703, 759, 765, 812, 831, 834, 847, 884, 899, 927, 967, 979, 995, 998, 1012, 1021, 1031, 1048, 1052, 1101, 1122, 1156, 1172, 1175, 1191, 1198, 1240, 1272, 1275, 1286, 1327, 1331, 1359, 1380, 1394, 1396, 1412, 1431, 1456, 1473, 1483, 1492, 1495, 1509, 1519, 1537, 1638, 1653, 1776, 1792, 3019, 3040, 3057, 3079, 3086, 3086, 3112, 3136, 3153, 3155, 3169, 3185, 3192, 3203, 3212, 3219
Zero-point energy: 169.6 kcal/mol
Entropy at 298.15 K (vibrations below 60 cm^-1 counted as 60): 555.1 J/(mol K)
Rotational constants (GHz): 0.625, 0.310, 0.241